**Reaction energies, calculated (gas phase, 298.15 K, ±0.9 kcal/mol)**

reaction	ΔH (kcal/mol)	Gibbs energy of reaction (kcal/mol)
Nc1cccc(S(=O)(=O)NCO)c1 + O[N+](=O)[O-] = Nc1cc(S(=O)(=O)NCO)ccc1[N+](=O)[O-] + O	-30.2	-28.7
Nc1cccc(S(=O)(=O)NCO)c1 + O[N+](=O)[O-] = Nc1cc([N+](=O)[O-])cc(S(=O)(=O)NCO)c1 + O	-28.8	-27.3
Nc1cccc(S(=O)(=O)NCO)c1 + ClCl = Nc1ccc(Cl)c(S(=O)(=O)NCO)c1 + Cl	-25.6	-25.0
Nc1cccc(S(=O)(=O)NCO)c1 = Nc1cccc(S(=O)(=O)NC=O)c1 + [H][H]	10.9	1.8
COC(=O)c1ccc2ccc(OC)cc2n1 + O[N+](=O)[O-] = COC(=O)c1ccc2cc([N+](=O)[O-])c(OC)cc2n1 + O	-23.3	-21.9
COC(=O)c1ccc2ccc(OC)cc2n1 + ClCl = COC(=O)c1nc2cc(OC)ccc2cc1Cl + Cl	-23.9	-23.5
COC(=O)c1ccc2ccc(OC)cc2n1 + O[N+](=O)[O-] = COC(=O)c1ccc2c([N+](=O)[O-])cc(OC)cc2n1 + O	-25.7	-24.3
COC(=O)c1ccc2ccc(OC)cc2n1 + ClCl = COC(=O)c1ccc2ccc(OCCl)cc2n1 + Cl	-29.3	-28.6
NCCNS(=O)(=O)c1cccc(CO)c1 + ClCl = NCCNS(=O)(=O)c1cccc(CO)c1Cl + Cl	-26.9	-25.6
NCCNS(=O)(=O)c1cccc(CO)c1 + C = CCN + CNS(=O)(=O)c1cccc(CO)c1	7.0	4.3
NCCNS(=O)(=O)c1cccc(CO)c1 + C = CCNS(=O)(=O)c1cccc(CO)c1 + CN	6.5	4.0
NCCNS(=O)(=O)c1cccc(CO)c1 + O[N+](=O)[O-] = NCCNS(=O)(=O)c1cc(CO)ccc1[N+](=O)[O-] + O	-23.3	-21.9
COC(CC(N)=O)OC + ClCl = COC(Cl)(CC(N)=O)OC + Cl	-34.7	-33.3
COC(CC(N)=O)OC + C = CCC(OC)OC + NC=O	9.0	6.6
COC(CC(N)=O)OC + O = COC(CC(=O)O)OC + N	2.0	1.8
COC(CC(N)=O)OC + C = CC(N)=O + COC(C)OC	3.2	-0.3